**Computed heats of reaction (isolated molecules, 298.15 K, machine-learned potential, ±0.7 kcal/mol)**

reaction	type	ΔH (kcal/mol)	Gibbs energy of reaction (kcal/mol)
COC(CP(C)C)OC + methane, C -> COC(C)OC + CP(C)C	exchange of groups with methane	1.7	0.2
COC(CP(C)C)OC + chlorine, ClCl -> COC(CP(C)C)OCCl + hydrogen chloride, Cl	chlorination of a saturated carbon	-31.7	-30.6
O=C(O)CC1C=CCOO1 + chlorine, ClCl -> O=C(O)CC1(Cl)C=CCOO1 + hydrogen chloride, Cl	chlorination of a saturated carbon	-29.8	-28.9
O=C(O)CC1C=CCOO1 + bromine, BrBr -> O=C(O)CC1OOCC(Br)C1Br	addition of bromine to the C=C bond	-28.4	-16.3